## Conformers (computed, gas phase, atoms numbered as in the SMILES, hydrogens last, machine-learned potential, ±0.1 kcal/mol)

### CC(C)(C)[C@@]12C[C@@H]1SC[C@H]2CCc1cccnn1

conformer: shape | ΔE (kcal/mol)
1: C1-C2-C5-C6 -133°; C9-C10-C11-C12 -68°; C10-C11-C12-C13 -61°; C11-C12-C13-C14 129° | 0.00
2: C1-C2-C5-C6 103°; C9-C10-C11-C12 -66°; C10-C11-C12-C13 -58°; C11-C12-C13-C14 -76° | 0.16
3: C1-C2-C5-C6 -21°; C9-C10-C11-C12 55°; C10-C11-C12-C13 177°; C11-C12-C13-C14 117° | 1.06
4: C1-C2-C5-C6 96°; C9-C10-C11-C12 57°; C10-C11-C12-C13 -86°; C11-C12-C13-C14 142° | 1.51

### C=C(CC)c1n[nH]c2c(OC)cccc12

1: C1-C2-C3-C4 111°; C1-C2-C5-N6 156°; C8-C9-O10-C11 179° | 0.00
2: C1-C2-C3-C4 1°; C1-C2-C5-N6 -154°; C8-C9-O10-C11 180° | 0.34
3: C1-C2-C3-C4 98°; C1-C2-C5-N6 -165°; C8-C9-O10-C11 179° | 0.63
4: C1-C2-C3-C4 115°; C1-C2-C5-N6 -19°; C8-C9-O10-C11 180° | 1.75

### CC(=O)[C@@H]1CCC[C@@H](O)c2cc[nH]c21

1: C1-C2-C4-C5 -63°; C7-C8-O9-H26 171°; hydrogen bond N13-H···O3 1.99 Å | 0.00
2: C1-C2-C4-C5 -81°; C7-C8-O9-H26 -60°; hydrogen bond N13-H···O3 2.05 Å | 1.82
3: C1-C2-C4-C5 34°; C7-C8-O9-H26 163°; hydrogen bond N13-H···O3 2.30 Å | 2.11
4: C1-C2-C4-C5 164°; C7-C8-O9-H26 66° | 2.59
5: C1-C2-C4-C5 -74°; C7-C8-O9-H26 83°; hydrogen bond N13-H···O3 2.06 Å | 3.37

### CC(=O)[C@@H]1CCC[C@H](O)c2cc[nH]c21

1: C1-C2-C4-C5 -86°; C7-C8-O9-H26 -90°; hydrogen bond O9-H···O3 1.97 Å | 0.00
2: C1-C2-C4-C5 157°; C7-C8-O9-H26 178° | 0.99
3: C1-C2-C4-C5 -82°; C7-C8-O9-H26 -71°; hydrogen bond N13-H···O3 2.05 Å | 1.34
4: C1-C2-C4-C5 -55°; C7-C8-O9-H26 -167°; hydrogen bond N13-H···O3 2.01 Å | 1.57
5: C1-C2-C4-C5 33°; C7-C8-O9-H26 -172° | 1.79